# Conformers, calculated (isolated molecules, atoms numbered as in the SMILES, hydrogens last, ±0.1 kcal/mol)

## COC(=O)C(=O)C[Si](C)(C)C

| conformer | shape | relative energy (kcal/mol) |
| --- | --- | --- |
| 1 | C1-O2-C3-O4 0°; O2-C3-C5-O6 -11°; C3-C5-C7-Si8 -89°; C5-C7-Si8-C9 -70° | 0.00 |
| 2 | C1-O2-C3-O4 0°; O2-C3-C5-O6 14°; C3-C5-C7-Si8 89°; C5-C7-Si8-C9 -50° | 0.01 |
| 3 | C1-O2-C3-O4 0°; O2-C3-C5-O6 157°; C3-C5-C7-Si8 -83°; C5-C7-Si8-C9 -62° | 1.60 |
| 4 | C1-O2-C3-O4 0°; O2-C3-C5-O6 1°; C3-C5-C7-Si8 180°; C5-C7-Si8-C9 -180° | 3.12 |

## COC(=O)C(=O)Cc1ccc(F)cc1

| conformer | shape | relative energy (kcal/mol) |
| --- | --- | --- |
| 1 | C1-O2-C3-O4 0°; O2-C3-C5-O6 -20°; C3-C5-C7-C8 -73°; C5-C7-C8-C9 -78° | 0.00 |
| 2 | C1-O2-C3-O4 0°; O2-C3-C5-O6 2°; C3-C5-C7-C8 173°; C5-C7-C8-C9 66° | 1.29 |
| 3 | C1-O2-C3-O4 0°; O2-C3-C5-O6 0°; C3-C5-C7-C8 180°; C5-C7-C8-C9 -89° | 1.29 |
| 4 | C1-O2-C3-O4 -1°; O2-C3-C5-O6 151°; C3-C5-C7-C8 -62°; C5-C7-C8-C9 -63° | 1.69 |

## COC(=O)C(C)=O

| conformer | shape | relative energy (kcal/mol) |
| --- | --- | --- |
| 1 | C1-O2-C3-O4 0°; O2-C3-C5-C6 -179° | 0.00 |
| 2 | C1-O2-C3-O4 2°; O2-C3-C5-C6 -74° | 2.28 |
| 3 | C1-O2-C3-O4 -175°; O2-C3-C5-C6 -147° | 6.26 |

## COC(=O)CB(O)O

| conformer | shape | relative energy (kcal/mol) |
| --- | --- | --- |
| 1 | C1-O2-C3-O4 0°; O2-C3-C5-B6 -146°; C3-C5-B6-O7 -21°; C5-B6-O7-H14 2°; C5-B6-O8-H15 178°; hydrogen bond O7-H···O4 1.92 Å | 0.00 |
| 2 | C1-O2-C3-O4 0°; O2-C3-C5-B6 -58°; C3-C5-B6-O7 -147°; C5-B6-O7-H14 -177°; C5-B6-O8-H15 -1° | 2.22 |
| 3 | C1-O2-C3-O4 0°; O2-C3-C5-B6 -144°; C3-C5-B6-O7 -22°; C5-B6-O7-H14 2°; C5-B6-O8-H15 -3°; hydrogen bond O7-H···O4 1.94 Å | 2.89 |

## COC(=O)CC(=O)C(=O)OC

| conformer | shape | relative energy (kcal/mol) |
| --- | --- | --- |
| 1 | C1-O2-C3-O4 0°; O2-C3-C5-C6 -171°; C3-C5-C6-O7 -122°; C5-C6-C8-O9 24°; C6-C8-O10-C11 -180° | 0.00 |
| 2 | C1-O2-C3-O4 -3°; O2-C3-C5-C6 -24°; C3-C5-C6-O7 124°; C5-C6-C8-O9 -12°; C6-C8-O10-C11 180° | 0.62 |
| 3 | C1-O2-C3-O4 -3°; O2-C3-C5-C6 -80°; C3-C5-C6-O7 -3°; C5-C6-C8-O9 0°; C6-C8-O10-C11 180° | 1.11 |
| 4 | C1-O2-C3-O4 1°; O2-C3-C5-C6 -178°; C3-C5-C6-O7 -122°; C5-C6-C8-O9 -157°; C6-C8-O10-C11 -179° | 1.58 |

## COC(=O)CC(=O)C(F)F

| conformer | shape | relative energy (kcal/mol) |
| --- | --- | --- |
| 1 | C1-O2-C3-O4 0°; O2-C3-C5-C6 -172°; C3-C5-C6-O7 -123°; C5-C6-C8-F9 143° | 0.00 |
| 2 | C1-O2-C3-O4 0°; O2-C3-C5-C6 170°; C3-C5-C6-O7 102°; C5-C6-C8-F9 -92° | 0.57 |
| 3 | C1-O2-C3-O4 1°; O2-C3-C5-C6 25°; C3-C5-C6-O7 -106°; C5-C6-C8-F9 79° | 0.75 |
| 4 | C1-O2-C3-O4 -1°; O2-C3-C5-C6 -41°; C3-C5-C6-O7 -60°; C5-C6-C8-F9 -53° | 1.34 |
| 5 | C1-O2-C3-O4 1°; O2-C3-C5-C6 30°; C3-C5-C6-O7 70°; C5-C6-C8-F9 52° | 1.35 |